# Isomers (calculated, isolated molecules, 298.15 K, machine-learned potential, ±0.9 kJ/mol)

## C10H13NO

isomer	ΔH relative to the lowest isomer listed (kJ/mol)
COC/C=C/c1ccc(N)cc1	0
COC/C=C\c1ccc(N)cc1	8

## C4H4N2O2S

isomer	ΔH relative to the lowest isomer listed (kJ/mol)
N#CCC(=O)O/N=C\S	0
N#CCC(=O)O/N=C/S	13

## C12H17N5P2

isomer	ΔH relative to the lowest isomer listed (kJ/mol)
CP(C)c1n[nH]c(/C=N/c2cccnn2)c1P(C)C	0
CP(C)c1n[nH]c(/C=N\c2cccnn2)c1P(C)C	11

## C7H10FN

isomer	ΔH relative to the lowest isomer listed (kJ/mol)
N[C@H]1C=C[C@H](CF)C=C1	0
N[C@H]1C=C[C@@H](CF)C=C1	0